**Calculated geometry (gas phase, Å, at the energy minimum)**

COC(=O)n1nnc([Si@@](C)(CNO)CC(=O)OCO)n1, C8H15N5O6Si:

Rotational constants (GHz): 0.481, 0.228, 0.198

35
C8H15N5O6Si
H -3.1920 1.9289 0.7137
H -0.9083 -2.7700 0.5899
N 0.6245 0.5433 -2.0176
C 2.5546 -1.4341 2.1731
C -1.4332 0.3108 1.5403
H -1.2909 0.6956 -5.4421
O 0.2614 1.9575 -3.7951
O -2.1170 1.5540 -1.0004
C -0.0674 0.9864 -3.1903
C 1.0528 -0.3409 -0.2003
N 0.1708 -0.3921 -1.1863
Si 0.8381 -1.2706 1.4164
O -1.0594 0.1573 -3.4467
H -1.9943 3.1624 0.1872
C 0.0647 -2.9175 1.0595
H 2.5190 -1.9573 3.1304
N 2.0166 0.6071 -0.4523
N 3.3390 -0.2061 2.3523
N 1.7291 1.1552 -1.5910
H 0.2061 0.6186 2.8782
O -1.2201 1.5876 1.1625
C -1.8881 0.5819 -4.5425
H -2.3634 1.5259 -4.2916
C -2.2151 2.1050 0.2667
O -2.3736 -0.3384 1.1387
H 3.3163 0.3098 1.4757
H -0.0853 -3.4849 1.9789
H 3.1395 -2.0705 1.5005
H -2.3759 0.6283 -0.9241
C -0.3491 -0.1985 2.4262
O 2.5892 0.6445 3.2480
H 0.6860 -3.5100 0.3882
H -2.6240 -0.2037 -4.6603
H 3.2431 0.8606 3.9154
H -0.7937 -0.8260 3.1987

C=C(C)CC(=O)N(C)CCO, C8H15NO2:

Rotational constants (GHz): 1.621, 0.778, 0.716

26
C8H15NO2
H 1.7663 0.9971 0.3543
C -1.1776 2.7925 -0.4560
H 2.6103 -1.7927 -0.4267
H -2.9412 0.3864 0.7670
H -1.4003 3.5131 0.3187
H -0.4017 -2.1435 1.2024
C -2.0320 0.9508 0.9793
C 1.5688 -1.8184 -0.1028
N 0.8978 -0.6457 -0.6446
H -0.6371 0.9677 -2.2080
H -2.2693 1.7549 1.6721
H 2.6443 0.3965 -1.0639
O -1.0584 -1.7704 -0.6462
H 2.0514 -1.0571 1.8605
H -2.1149 0.1087 -1.7624
H 2.0122 -2.8154 1.7268
O 0.1881 -1.8463 1.9075
H 1.1661 1.3395 -1.2636
H 1.0942 -2.6984 -0.5316
C -0.4372 -0.7321 -0.8694
H -1.3422 0.2606 1.4694
C -1.4398 1.4956 -0.2857
C 1.5106 -1.8939 1.4138
H -0.7443 3.1658 -1.3746
C -1.1685 0.4938 -1.3838
C 1.6545 0.5909 -0.6526